Computed enthalpies of isomers (gas phase, 298.15 K)

C14H22N4O3S2 (±1.4 kJ/mol):

| isomer | ΔH relative to the lowest isomer listed (kJ/mol) |
| --- | --- |
| C[C@H]1C[C@H]2CCCCC[C@@]21C(=O)c1snnc1S(=O)(=O)NCN | 29 |
| C[C@H]1C[C@@H]2CCCCC[C@]21C(=O)c1snnc1S(=O)(=O)NCN | 24 |
| C[C@H]1C[C@H]2CCCCC[C@]21C(=O)c1snnc1S(=O)(=O)NCN | 0 |
| C[C@H]1C[C@@H]2CCCCC[C@@]21C(=O)c1snnc1S(=O)(=O)NCN | 28 |

C16H27N3 (±1.2 kJ/mol):

| isomer | ΔH relative to the lowest isomer listed (kJ/mol) |
| --- | --- |
| c1c[nH]c(NC[C@H]2CCC[C@@H]3CCCCCC[C@@H]32)n1 | 1 |
| c1c[nH]c(NC[C@H]2CCC[C@@H]3CCCCCC[C@H]32)n1 | 5 |
| c1c[nH]c(NC[C@H]2CCC[C@H]3CCCCCC[C@@H]32)n1 | 0 |
| c1c[nH]c(NC[C@H]2CCC[C@H]3CCCCCC[C@H]32)n1 | 32 |

C9H17NO (±0.9 kJ/mol):

| isomer | ΔH relative to the lowest isomer listed (kJ/mol) |
| --- | --- |
| CO[C@H]1CC[C@@H]2CCC[C@H]2N1 | 10 |
| CO[C@H]1CC[C@@H]2CCC[C@@H]2N1 | 0 |
| CO[C@H]1CC[C@H]2CCC[C@@H]2N1 | 9 |
| CO[C@H]1CC[C@H]2CCC[C@H]2N1 | 8 |

C13H13F3N4O2S2 (±1.4 kJ/mol):

| isomer | ΔH relative to the lowest isomer listed (kJ/mol) |
| --- | --- |
| FC(F)(F)O[C@H]1C[C@@H](C/C=C\c2nnon2)CCc2nscc2S1 | 0 |
| FC(F)(F)O[C@H]1C[C@H](C/C=C/c2nnon2)CCc2nscc2S1 | 0 |
| FC(F)(F)O[C@H]1C[C@H](C/C=C\c2nnon2)CCc2nscc2S1 | 7 |
| FC(F)(F)O[C@H]1C[C@@H](C/C=C/c2nnon2)CCc2nscc2S1 | 1 |

C6H9NOS2 (±0.8 kJ/mol):

| isomer | ΔH relative to the lowest isomer listed (kJ/mol) |
| --- | --- |
| C=C[C@H](S/C=C\S)C(N)=O | 0 |
| C=C[C@H](S/C=C/S)C(N)=O | 8 |

C8H9FO (±0.8 kJ/mol):

| isomer | ΔH relative to the lowest isomer listed (kJ/mol) |
| --- | --- |
| C#C[C@H]1CCC(=O)[C@@H](F)C1 | 4 |
| C#C[C@H]1CCC(=O)[C@H](F)C1 | 0 |

C14H19N3O2SSi (±4 kJ/mol):

| isomer | ΔH relative to the lowest isomer listed (kJ/mol) |
| --- | --- |
| C[Si](C)(C)[C@H]1CC[C@@H](Sc2cccnn2)c2cnoc2O1 | 255 |
| CN(C)c1cc([Si](C)(C)C)c(C(=O)Oc2ccncn2)s1 | 0 |

C13H25FN4O3 (±1.3 kJ/mol):

| isomer | ΔH relative to the lowest isomer listed (kJ/mol) |
| --- | --- |
| CCCO[C@]1(CO)NC[C@]2(NC)NC[C@H](F)[C@@H]2[C@H]1C(N)=O | 0 |
| CCCO[C@]1(CO)NC[C@]2(NC)NC[C@@H](F)[C@@H]2[C@H]1C(N)=O | 1 |
| CCCO[C@]1(CO)NC[C@]2(NC)NC[C@@H](F)[C@H]2[C@H]1C(N)=O | 40 |
| CCCO[C@]1(CO)NC[C@]2(NC)NC[C@@H](F)[C@@H]2[C@@H]1C(N)=O | 5 |